## Conformers (calculated, gas phase, atoms numbered as in the SMILES, hydrogens last, ±0.4 kJ/mol)

### ONc1cc2c(cc1Oc1nnns1)CCCC2

conformer: shape | ΔE (kJ/mol)
- 1: H19-O1-N2-C3 -124°; O1-N2-C3-C4 22°; C7-C8-O9-C10 94°; C8-O9-C10-N11 175° | 0.0
- 2: H19-O1-N2-C3 121°; O1-N2-C3-C4 -3°; C7-C8-O9-C10 118°; C8-O9-C10-N11 8°; hydrogen bond N2-H···N11 2.15 Å | 1.5
- 3: H19-O1-N2-C3 -124°; O1-N2-C3-C4 33°; C7-C8-O9-C10 -78°; C8-O9-C10-N11 180° | 4.5
- 4: H19-O1-N2-C3 121°; O1-N2-C3-C4 -21°; C7-C8-O9-C10 -93°; C8-O9-C10-N11 4° | 4.6
- 5: H19-O1-N2-C3 120°; O1-N2-C3-C4 -141°; C7-C8-O9-C10 -127°; C8-O9-C10-N11 5°; hydrogen bond N2-H···N11 2.24 Å | 8.2

### ONc1cc2nc[nH]c2cc1SCc1csnn1

- 1: H19-O1-N2-C3 124°; O1-N2-C3-C4 -29°; C10-C11-S12-C13 -106°; C11-S12-C13-C14 54°; S12-C13-C14-C15 -92° | 0.0
- 2: H19-O1-N2-C3 -126°; O1-N2-C3-C4 81°; C10-C11-S12-C13 -100°; C11-S12-C13-C14 41°; S12-C13-C14-C15 -99° | 2.7
- 3: H19-O1-N2-C3 -125°; O1-N2-C3-C4 32°; C10-C11-S12-C13 -81°; C11-S12-C13-C14 -61°; S12-C13-C14-C15 89° | 4.4
- 4: H19-O1-N2-C3 -120°; O1-N2-C3-C4 24°; C10-C11-S12-C13 106°; C11-S12-C13-C14 -58°; S12-C13-C14-C15 -76° | 8.4

### ONc1cc[nH]c1

- 1: H8-O1-N2-C3 -123°; O1-N2-C3-C4 -168° | 0.0
- 2: H8-O1-N2-C3 -125°; O1-N2-C3-C4 77° | 2.0